Conformers, calculated (isolated molecules, atoms numbered as in the SMILES, hydrogens last, machine-learned potential, ±0.1 kcal/mol):

C[C@@H]1CCCC[C@@]1(/C=N/c1ccno1)N(C)C

conformer: shape | energy above the lowest (kcal/mol)
1: C6-C7-C8-N9 -1°; C8-N9-C10-C11 -179°; C6-C7-N15-C16 -54°; C1 on C2 equatorial; C8 on C7 axial; N15 on C7 equatorial | 0.00
2: C6-C7-C8-N9 8°; C8-N9-C10-C11 177°; C6-C7-N15-C16 167°; C1 on C2 axial; C8 on C7 equatorial; N15 on C7 axial | 1.36
3: C6-C7-C8-N9 8°; C8-N9-C10-C11 -39°; C6-C7-N15-C16 -62°; C1 on C2 axial; C8 on C7 equatorial; N15 on C7 axial | 3.03
4: C6-C7-C8-N9 167°; C8-N9-C10-C11 177°; C6-C7-N15-C16 -69°; C1 on C2 axial; C8 on C7 equatorial; N15 on C7 axial | 3.19

C[C@@H]1CCCC[C@@]1(/C=N\c1ccno1)N(C)C

1: C6-C7-C8-N9 20°; C8-N9-C10-C11 108°; C6-C7-N15-C16 169°; C1 on C2 axial; C8 on C7 equatorial; N15 on C7 axial | 0.00
2: C6-C7-C8-N9 140°; C8-N9-C10-C11 -116°; C6-C7-N15-C16 -47°; C1 on C2 equatorial; C8 on C7 axial; N15 on C7 equatorial | 0.31
3: C6-C7-C8-N9 83°; C8-N9-C10-C11 123°; C6-C7-N15-C16 50°; C1 on C2 equatorial; C8 on C7 axial; N15 on C7 equatorial | 1.99
4: C6-C7-C8-N9 45°; C8-N9-C10-C11 65°; C6-C7-N15-C16 72°; C1 on C2 equatorial; C8 on C7 axial; N15 on C7 equatorial | 2.28

C[C@@H]1CCCC[C@]1(/C=N/c1ccno1)N(C)C

1: C6-C7-C8-N9 -25°; C8-N9-C10-C11 -176°; C6-C7-N15-C16 179°; C1 on C2 axial; C8 on C7 axial; N15 on C7 equatorial | 0.00
2: C6-C7-C8-N9 143°; C8-N9-C10-C11 179°; C6-C7-N15-C16 177°; C1 on C2 axial; C8 on C7 axial; N15 on C7 equatorial | 0.38
3: C6-C7-C8-N9 141°; C8-N9-C10-C11 -176°; C6-C7-N15-C16 -171°; C1 on C2 axial; C8 on C7 axial; N15 on C7 equatorial | 1.08

C[C@@H]1CCCC[C@@H]1C(=O)C[C@@H]1[C@H](P(C)C)CC[C@@]2(CCO)C[C@@H]12

1: C6-C7-C8-O9 -10°; C7-C8-C10-C11 -44°; C8-C10-C11-C12 -61°; C11-C12-P13-C14 91°; C17-C18-C19-C20 59° | 0.00
2: C6-C7-C8-O9 158°; C7-C8-C10-C11 -169°; C8-C10-C11-C12 -164°; C11-C12-P13-C14 158°; C17-C18-C19-C20 66° | 0.38
3: C6-C7-C8-O9 -155°; C7-C8-C10-C11 179°; C8-C10-C11-C12 -165°; C11-C12-P13-C14 163°; C17-C18-C19-C20 -82° | 1.13
4: C6-C7-C8-O9 -110°; C7-C8-C10-C11 151°; C8-C10-C11-C12 -56°; C11-C12-P13-C14 -177°; C17-C18-C19-C20 76° | 1.87
5: C6-C7-C8-O9 -6°; C7-C8-C10-C11 -167°; C8-C10-C11-C12 -121°; C11-C12-P13-C14 167°; C17-C18-C19-C20 168° | 2.12

C[C@@H]1CCCC[C@@H]1C(=O)C[C@@H]1[C@H]2C[C@@]2(CCO)CC[C@@H]1P(C)C

1: C6-C7-C8-O9 -16°; C7-C8-C10-C11 -147°; C8-C10-C11-C12 -152°; C13-C14-C15-C16 -145°; C14-C15-C16-O17 -176° | 0.00
2: C6-C7-C8-O9 -114°; C7-C8-C10-C11 -119°; C8-C10-C11-C12 -78°; C13-C14-C15-C16 -143°; C14-C15-C16-O17 -178° | 2.27
3: C6-C7-C8-O9 -110°; C7-C8-C10-C11 150°; C8-C10-C11-C12 -61°; C13-C14-C15-C16 72°; C14-C15-C16-O17 65° | 4.08
4: C6-C7-C8-O9 159°; C7-C8-C10-C11 -173°; C8-C10-C11-C12 -63°; C13-C14-C15-C16 -54°; C14-C15-C16-O17 -79° | 4.87
5: C6-C7-C8-O9 144°; C7-C8-C10-C11 179°; C8-C10-C11-C12 -132°; C13-C14-C15-C16 -145°; C14-C15-C16-O17 177° | 5.33

C[C@@H]1CCCC[C@@H]1/C=C/c1cccc(P(C)C)c1

1: C6-C7-C8-C9 115°; C8-C9-C10-C11 169°; C13-C14-P15-C16 49°; C1 on C2 equatorial; C8 on C7 axial | 0.00
2: C6-C7-C8-C9 117°; C8-C9-C10-C11 -15°; C13-C14-P15-C16 -127°; C1 on C2 equatorial; C8 on C7 axial | 0.10
3: C6-C7-C8-C9 118°; C8-C9-C10-C11 165°; C13-C14-P15-C16 -7°; C1 on C2 equatorial; C8 on C7 axial | 0.23
4: C6-C7-C8-C9 -4°; C8-C9-C10-C11 -10°; C13-C14-P15-C16 -9°; C1 on C2 axial; C8 on C7 equatorial | 0.85
5: C6-C7-C8-C9 121°; C8-C9-C10-C11 -19°; C13-C14-P15-C16 -9°; C1 on C2 axial; C8 on C7 equatorial | 0.93